## Enthalpies of isomers of C13H19BrN3O4PS2, computed (isolated molecules, 298.15 K, from a machine-learned potential, ±1.4 kJ/mol)

isomer: relative enthalpy (kJ/mol)
COC[P@](C)c1nc(C(C)=O)cnc1S(=O)(=O)N[C@]1(Br)CCCS1: 0
COC[P@](C)c1nc(C(C)=O)cnc1S(=O)(=O)N[C@@]1(Br)CCCS1: 3